# Calculated deprotonation enthalpies (isolated molecules, 298.15 K, from a machine-learned potential, ±0.02 eV)

## CCCN(C)C(=O)CN(C)C

ion formed: atom, deprotonation enthalpy (eV)
- CCCN(C)C(=O)[CH-]N(C)C: C, 16.228

## CC(=O)OC1CC(C)CCC1=O

- CC(=O)O[C-]1CC(C)CCC1=O: C, 15.531
- CC(=O)OC1CC(C)C[CH-]C1=O: C, 15.679
- [CH2-]C(=O)OC1CC(C)CCC1=O: C, 15.784

## N#CC(C#N)NC(=O)c1ccccc1

- N#CC(C#N)[N-]C(=O)c1ccccc1: N, 14.100
- N#C[C-](C#N)NC(=O)c1ccccc1: C, 14.214

## Cc1cc(Br)cc(CO)n1

- Cc1cc(Br)cc(C[O-])n1: O, 15.855

## CC(=O)OC(CN)C(N)=O

- CC(=O)OC(CN)C([NH-])=O: N, 15.202
- [CH2-]C(=O)OC(CN)C(N)=O: C, 15.404
- CC(=O)O[C-](CN)C(N)=O: C, 15.950

## Cc1coc(CO)n1

- Cc1coc(C[O-])n1: O, 16.074